Calculated bond dissociation enthalpies (gas phase, 298.15 K, from a machine-learned potential, ±1.8 kJ/mol)

**c1cc2sccc2nn1**

{"bond": "C-H", "radicals_formed": "[c]1cc2sccc2nn1 + [H]", "bond_dissociation_enthalpy_kj_per_mol": 460}
{"bond": "C-H", "radicals_formed": "[c]1cnnc2ccsc12 + [H]", "bond_dissociation_enthalpy_kj_per_mol": 466}
{"bond": "C-H", "radicals_formed": "[c]1cc2nnccc2s1 + [H]", "bond_dissociation_enthalpy_kj_per_mol": 490}
{"bond": "C-H", "radicals_formed": "[c]1csc2ccnnc12 + [H]", "bond_dissociation_enthalpy_kj_per_mol": 492}

**CCN=CCO**

{"bond": "C-N", "radicals_formed": "[CH2]C + [N]=CCO", "bond_dissociation_enthalpy_kj_per_mol": 329}
{"bond": "C-H", "radicals_formed": "CCN=C[CH]O + [H]", "bond_dissociation_enthalpy_kj_per_mol": 331}
{"bond": "C-C", "radicals_formed": "[CH3] + [CH2]N=CCO", "bond_dissociation_enthalpy_kj_per_mol": 333}
{"bond": "C-O", "radicals_formed": "[CH2]C=NCC + [OH]", "bond_dissociation_enthalpy_kj_per_mol": 356}
{"bond": "C-H", "radicals_formed": "C[CH]N=CCO + [H]", "bond_dissociation_enthalpy_kj_per_mol": 363}
{"bond": "C-C", "radicals_formed": "[CH]=NCC + [CH2]O", "bond_dissociation_enthalpy_kj_per_mol": 372}
{"bond": "C-H", "radicals_formed": "CCN=[C]CO + [H]", "bond_dissociation_enthalpy_kj_per_mol": 414}
{"bond": "C-H", "radicals_formed": "[CH2]CN=CCO + [H]", "bond_dissociation_enthalpy_kj_per_mol": 428}
{"bond": "O-H", "radicals_formed": "CCN=CC[O] + [H]", "bond_dissociation_enthalpy_kj_per_mol": 454}

**CCC(C)(O)O**

{"bond": "C-C", "radicals_formed": "[CH2]C + C[C](O)O", "bond_dissociation_enthalpy_kj_per_mol": 368}
{"bond": "C-C", "radicals_formed": "CC[C](O)O + [CH3]", "bond_dissociation_enthalpy_kj_per_mol": 373}
{"bond": "C-C", "radicals_formed": "[CH3] + [CH2]C(C)(O)O", "bond_dissociation_enthalpy_kj_per_mol": 381}
{"bond": "C-H", "radicals_formed": "C[CH]C(C)(O)O + [H]", "bond_dissociation_enthalpy_kj_per_mol": 418}
{"bond": "C-O", "radicals_formed": "CC[C](C)O + [OH]", "bond_dissociation_enthalpy_kj_per_mol": 421}
{"bond": "C-H", "radicals_formed": "[CH2]CC(C)(O)O + [H]", "bond_dissociation_enthalpy_kj_per_mol": 421}
{"bond": "C-H", "radicals_formed": "[CH2]C(O)(O)CC + [H]", "bond_dissociation_enthalpy_kj_per_mol": 432}
{"bond": "O-H", "radicals_formed": "CCC(C)([O])O + [H]", "bond_dissociation_enthalpy_kj_per_mol": 447}

**CCC(Br)CF**

{"bond": "C-Br", "radicals_formed": "CC[CH]CF + [Br]", "bond_dissociation_enthalpy_kj_per_mol": 299}
{"bond": "C-C", "radicals_formed": "[CH3] + [CH2]C(Br)CF", "bond_dissociation_enthalpy_kj_per_mol": 371}
{"bond": "C-C", "radicals_formed": "[CH2]C + FC[CH]Br", "bond_dissociation_enthalpy_kj_per_mol": 378}
{"bond": "C-C", "radicals_formed": "CC[CH]Br + [CH2]F", "bond_dissociation_enthalpy_kj_per_mol": 381}
{"bond": "C-H", "radicals_formed": "C[CH]C(Br)CF + [H]", "bond_dissociation_enthalpy_kj_per_mol": 405}
{"bond": "C-H", "radicals_formed": "CCC(Br)[CH]F + [H]", "bond_dissociation_enthalpy_kj_per_mol": 410}
{"bond": "C-H", "radicals_formed": "CC[C](Br)CF + [H]", "bond_dissociation_enthalpy_kj_per_mol": 412}
{"bond": "C-H", "radicals_formed": "[CH2]CC(Br)CF + [H]", "bond_dissociation_enthalpy_kj_per_mol": 426}
{"bond": "C-F", "radicals_formed": "[CH2]C(Br)CC + [F]", "bond_dissociation_enthalpy_kj_per_mol": 461}

**ClCC1C2CC12**

{"bond": "C-Cl", "radicals_formed": "[Cl] + [CH2]C1C2CC12", "bond_dissociation_enthalpy_kj_per_mol": 340}
{"bond": "C-C", "radicals_formed": "[CH2]Cl + [CH]1C2CC12", "bond_dissociation_enthalpy_kj_per_mol": 373}
{"bond": "C-H", "radicals_formed": "Cl[CH]C1C2CC12 + [H]", "bond_dissociation_enthalpy_kj_per_mol": 397}
{"bond": "C-H", "radicals_formed": "ClC[C]1C2CC12 + [H]", "bond_dissociation_enthalpy_kj_per_mol": 404}
{"bond": "C-H", "radicals_formed": "ClCC1C2[CH]C21 + [H]", "bond_dissociation_enthalpy_kj_per_mol": 417}
{"bond": "C-H", "radicals_formed": "ClCC1[C]2CC21 + [H]", "bond_dissociation_enthalpy_kj_per_mol": 473}

**C=C(COC=CF)SC**

{"bond": "C-O", "radicals_formed": "[CH2]C(=C)SC + [O]C=CF", "bond_dissociation_enthalpy_kj_per_mol": 194}
{"bond": "C-S", "radicals_formed": "C=C([S])COC=CF + [CH3]", "bond_dissociation_enthalpy_kj_per_mol": 282}
{"bond": "C-S", "radicals_formed": "C=[C]COC=CF + C[S]", "bond_dissociation_enthalpy_kj_per_mol": 350}
{"bond": "C-H", "radicals_formed": "C=C([CH]OC=CF)SC + [H]", "bond_dissociation_enthalpy_kj_per_mol": 356}
{"bond": "C-C", "radicals_formed": "C=[C]SC + [CH2]OC=CF", "bond_dissociation_enthalpy_kj_per_mol": 382}
{"bond": "C-H", "radicals_formed": "[CH2]SC(=C)COC=CF + [H]", "bond_dissociation_enthalpy_kj_per_mol": 397}
{"bond": "C-O", "radicals_formed": "C=C(C[O])SC + [CH]=CF", "bond_dissociation_enthalpy_kj_per_mol": 417}
{"bond": "C-H", "radicals_formed": "C=C(CO[C]=CF)SC + [H]", "bond_dissociation_enthalpy_kj_per_mol": 462}
{"bond": "C-H", "radicals_formed": "[CH]=C(COC=CF)SC + [H]", "bond_dissociation_enthalpy_kj_per_mol": 468}
{"bond": "C-H", "radicals_formed": "C=C(COC=[C]F)SC + [H]", "bond_dissociation_enthalpy_kj_per_mol": 478}
{"bond": "C-F", "radicals_formed": "[CH]=COCC(=C)SC + [F]", "bond_dissociation_enthalpy_kj_per_mol": 504}

**C#CCCN(C)C=C**

{"bond": "C-N", "radicals_formed": "C#CCC[N]C=C + [CH3]", "bond_dissociation_enthalpy_kj_per_mol": 290}
{"bond": "C-C", "radicals_formed": "C#C[CH2] + [CH2]N(C)C=C", "bond_dissociation_enthalpy_kj_per_mol": 290}
{"bond": "C-N", "radicals_formed": "C#CC[CH2] + C=C[N]C", "bond_dissociation_enthalpy_kj_per_mol": 297}
{"bond": "C-H", "radicals_formed": "C#C[CH]CN(C)C=C + [H]", "bond_dissociation_enthalpy_kj_per_mol": 374}
{"bond": "C-H", "radicals_formed": "C#CCCN([CH2])C=C + [H]", "bond_dissociation_enthalpy_kj_per_mol": 381}
{"bond": "C-H", "radicals_formed": "C#CC[CH]N(C)C=C + [H]", "bond_dissociation_enthalpy_kj_per_mol": 385}
{"bond": "C-N", "radicals_formed": "C#CCC[N]C + [CH]=C", "bond_dissociation_enthalpy_kj_per_mol": 399}
{"bond": "C-H", "radicals_formed": "C#CCCN(C)[C]=C + [H]", "bond_dissociation_enthalpy_kj_per_mol": 449}
{"bond": "C-H", "radicals_formed": "[CH]=CN(C)CCC#C + [H]", "bond_dissociation_enthalpy_kj_per_mol": 476}
{"bond": "C-C", "radicals_formed": "[C]#C + [CH2]CN(C)C=C", "bond_dissociation_enthalpy_kj_per_mol": 525}
{"bond": "C-H", "radicals_formed": "[C]#CCCN(C)C=C + [H]", "bond_dissociation_enthalpy_kj_per_mol": 558}

**O=C(O)CC=CCCO**

{"bond": "C-C", "radicals_formed": "[CH2]C=CCC(=O)O + [CH2]O", "bond_dissociation_enthalpy_kj_per_mol": 311}
{"bond": "C-C", "radicals_formed": "O=[C]O + [CH2]C=CCCO", "bond_dissociation_enthalpy_kj_per_mol": 331}
{"bond": "C-H", "radicals_formed": "O=C(O)[CH]C=CCCO + [H]", "bond_dissociation_enthalpy_kj_per_mol": 346}
{"bond": "C-H", "radicals_formed": "O=C(O)CC=C[CH]CO + [H]", "bond_dissociation_enthalpy_kj_per_mol": 371}
{"bond": "C-H", "radicals_formed": "O=C(O)CC=CC[CH]O + [H]", "bond_dissociation_enthalpy_kj_per_mol": 396}
{"bond": "C-O", "radicals_formed": "[CH2]CC=CCC(=O)O + [OH]", "bond_dissociation_enthalpy_kj_per_mol": 404}
{"bond": "C-C", "radicals_formed": "[CH2]C(=O)O + [CH]=CCCO", "bond_dissociation_enthalpy_kj_per_mol": 411}
{"bond": "C-C", "radicals_formed": "[CH]=CCC(=O)O + [CH2]CO", "bond_dissociation_enthalpy_kj_per_mol": 433}
{"bond": "O-H", "radicals_formed": "[O]CCC=CCC(=O)O + [H]", "bond_dissociation_enthalpy_kj_per_mol": 449}
{"bond": "C-H", "radicals_formed": "O=C(O)CC=[C]CCO + [H]", "bond_dissociation_enthalpy_kj_per_mol": 454}
{"bond": "C-O", "radicals_formed": "O=[C]CC=CCCO + [OH]", "bond_dissociation_enthalpy_kj_per_mol": 460}
{"bond": "O-H", "radicals_formed": "[O]C(=O)CC=CCCO + [H]", "bond_dissociation_enthalpy_kj_per_mol": 460}
{"bond": "C-H", "radicals_formed": "O=C(O)C[C]=CCCO + [H]", "bond_dissociation_enthalpy_kj_per_mol": 461}